## Calculated enthalpies of isomers of C10H14O3 (isolated molecules, 298.15 K, machine-learned potential, ±0.02 eV)

isomer,enthalpy above the lowest of these (eV)
O=C(/C=C/[C@H](O)C1CCC1)[C@H]1CO1,3.031
C=CC[C@H](/C=C/C(=O)OC)OC=C,2.150
COC(COc1ccccc1)OC,1.515
CC(=O)O[C@@H]1C=C[C@H](CCO)C=C1,0.898
CC(=O)C[C@H]1COC(=O)[C@@H]1C1CC1,0.764
C=C(C)[C@H]1CC[C@H](C(=O)OC)C1=O,0.512
COC(=O)[C@H]1CCC=C1CC(C)=O,0.383
COC(=O)c1ccc(C(C)(C)C)o1,0.339
COC(O)(O)Cc1ccc(C)cc1,0.000